Calculated acidities (isolated molecules, 298.15 K, ±0.4 kcal/mol)

**CCC(C)(C)CO**

ion formed,atom,deprotonation enthalpy (kcal/mol)
CCC(C)(C)C[O-],O,373.1

**CCC(C)(C)NC(C)=O**

ion formed,atom,deprotonation enthalpy (kcal/mol)
CCC(C)(C)[N-]C(C)=O,N,359.1
[CH2-]C(=O)NC(C)(C)CC,C,375.9

**CCC(C)(C)S**

ion formed,atom,deprotonation enthalpy (kcal/mol)
CCC(C)(C)[S-],S,352.0